Bonds broken and formed, calculated (gas phase, 298.15 K, bond dissociation enthalpies in kJ/mol, from a machine-learned potential, ±3 kJ/mol)

CC(=O)Nc1nc(C(=O)O)cc([N+](=O)[O-])n1 + CCl (chloromethane) → CNC(C)=O (N-methylacetamide) + O=C(O)c1cc([N+](=O)[O-])nc(Cl)n1; broken N-C in CC(=O)Nc1nc(C(=O)O)cc([N+](=O)[O-])n1 482.0, C-Cl in CCl (chloromethane) 349.7; formed N-C in CNC(C)=O (N-methylacetamide) 394.4, C-Cl in O=C(O)c1cc([N+](=O)[O-])nc(Cl)n1 393.0; ΔH 831.7 - 787.4 = 44.3 kJ/mol